A distorted molecule, calculated positions (pm) and forces (nN, ±0.014). Atoms in the order of the SMILES, hydrogens last

CC(=O)/C=N\CC(C)C

Energy above the relaxed shape: 1218 zJ

atom	x (pm)	y (pm)	z (pm)	Fx (nN)	Fy (nN)	Fz (nN)
C1	-127.1	-313.7	169.2	-0.952	1.030	-3.479
C2	-110.5	-164.0	120.8	-8.979	-9.641	-0.261
O3	-211.2	-118.8	76.0	-3.580	3.136	-2.859
C4	-7.7	-87.5	158.0	11.334	1.643	6.670
N5	38.7	18.9	106.7	-0.601	0.753	-0.404
C6	-37.6	81.4	-13.9	3.548	-2.168	4.118
C7	66.1	172.3	-88.0	14.392	-20.046	27.490
C8	8.1	231.6	-173.0	-17.315	19.825	-31.248
C9	180.4	76.8	-108.3	3.093	2.470	-14.493
H10	-42.6	-370.1	131.6	0.274	-0.800	1.540
H11	-225.4	-364.3	140.5	2.253	1.865	-0.899
H12	-147.1	-298.5	270.9	1.476	-0.690	3.146
H13	51.4	-149.0	260.0	-1.959	3.607	-4.519
H14	-109.9	138.6	47.1	-0.938	-0.679	-2.207
H15	-56.6	-9.1	-74.7	-1.905	1.774	-0.189
H16	110.3	220.8	-6.0	-0.005	3.199	1.903
H17	56.1	316.3	-247.2	-0.377	-3.035	3.210
H18	-48.5	174.2	-258.4	2.143	-0.055	2.093
H19	-82.6	285.5	-143.4	0.355	0.394	1.077
H20	264.1	39.4	-59.3	0.200	-1.413	3.985
H21	150.1	5.5	-200.7	1.258	1.651	3.404
H22	267.0	154.5	-177.3	-3.714	-2.819	1.927